Tautomeric equilibria (calculated, isolated molecules, 298.15 K, from a machine-learned potential, ±0.5 kcal/mol)

tautomer A,tautomer B,ΔH (A to B) (kcal/mol),ΔG (A to B) (kcal/mol),B at equilibrium (%)
N=C(O)c1nccc(CO)n1,NC(=O)c1nccc(CO)n1,-12.1,-12.6,>99
C=C(O)OCCCO[N+](=O)[O-],CC(=O)OCCCO[N+](=O)[O-],-26.5,-26.8,>99
NC1C=NC=CC1=O,Nc1cnccc1O,-24.7,-24.6,>99
Nc1c[nH]ccc1=O,Nc1cnccc1O,-0.7,-1.4,91
C=C(O)OCC(O)CS,CC(=O)OCC(O)CS,-28.5,-28.3,>99
NN1CCOC(=[N+]([O-])O)C1,NN1CCOC([N+](=O)[O-])C1,-15.4,-14.8,>99
O=C1CC=CC=C1Br,Oc1ccccc1Br,-20.9,-19.9,>99
CSCN=C1C=CCC(=S)C1,CSCNc1cccc(S)c1,-26.1,-26.7,>99
CSCNC1=CC=CC(=S)C1,CSCNc1cccc(S)c1,-20.0,-20.0,>99
CSCN=C1CC=CC(=S)C1,CSCNc1cccc(S)c1,-25.1,-25.6,>99
CSCN=C1C=CC=C(S)C1,CSCNc1cccc(S)c1,-22.1,-22.3,>99
COC=NOC(O)=CCCO,COC=NOC(=O)CCCO,-21.2,-21.5,>99